Computed reaction enthalpies from bond strengths (gas phase, 298.15 K, bond dissociation enthalpies in kJ/mol, from a machine-learned potential, ±1.9 kJ/mol)

CCC=NC(C)=O + N → CC(N)=O + CCC=N: ΔH -14.4 kJ/mol
  broken: C-N in CCC=NC(C)=O 320.4, N-H in N 448.6
  formed: C-N in CC(N)=O 410.2, N-H in CCC=N 373.2